**Tautomeric equilibria (computed, gas phase, 298.15 K, ±0.7 kcal/mol)**

tautomer A                    tautomer B                    ΔH (A to B) (kcal/mol)  ΔG (A to B) (kcal/mol)
N#Cc1ccc(C(C(=O)O)C(=O)O)cc1  N#Cc1ccc(C(C(=O)O)=C(O)O)cc1  4.3                     5.5